# Computed enthalpies of homolysis (gas phase, 298.15 K, from a machine-learned potential, ±2 kJ/mol)

## CCC(CC(=O)OC)N(C)C

bond,radicals formed,enthalpy of homolysis (kJ/mol)
C-C,methyl radical ([CH3]) + [CH2]C(CC(=O)OC)N(C)C,374
C-C,ethyl radical ([CH2]C) + COC(=O)C[CH]N(C)C,331
C-C,CC[CH]N(C)C + [CH2]C(=O)OC,323
C-C,[CH2]C(CC)N(C)C + CO[C]=O,393
C-O,CCC(C[C]=O)N(C)C + methoxy radical (C[O]),418
C-O,CCC(CC([O])=O)N(C)C + methyl radical ([CH3]),365
C-N,CC[CH]CC(=O)OC + C[N]C,324
C-N,CCC(CC(=O)OC)[N]C + methyl radical ([CH3]),322
C-H,[CH2]CC(CC(=O)OC)N(C)C + hydrogen atom ([H]),421
C-H,C[CH]C(CC(=O)OC)N(C)C + hydrogen atom ([H]),413
C-H,CC[C](CC(=O)OC)N(C)C + hydrogen atom ([H]),384
C-H,CCC([CH]C(=O)OC)N(C)C + hydrogen atom ([H]),393
C-H,[CH2]OC(=O)CC(CC)N(C)C + hydrogen atom ([H]),415
C-H,[CH2]N(C)C(CC)CC(=O)OC + hydrogen atom ([H]),380

## CCC(CCBr)OC(C)=O

bond,radicals formed,enthalpy of homolysis (kJ/mol)
C-C,methyl radical ([CH3]) + [CH2]C(CCBr)OC(C)=O,378
C-C,ethyl radical ([CH2]C) + CC(=O)O[CH]CCBr,371
C-C,CC[CH]OC(C)=O + [CH2]CBr,365
C-C,[CH2]C(CC)OC(C)=O + [CH2]Br,379
C-Br,[CH2]CC(CC)OC(C)=O + bromine atom ([Br]),298
C-O,CC[CH]CCBr + CC([O])=O,379
C-O,CCC([O])CCBr + acetyl radical (C[C]=O),417
C-C,CCC(CCBr)O[C]=O + methyl radical ([CH3]),392
C-H,[CH2]CC(CCBr)OC(C)=O + hydrogen atom ([H]),423
C-H,C[CH]C(CCBr)OC(C)=O + hydrogen atom ([H]),417
C-H,CC[C](CCBr)OC(C)=O + hydrogen atom ([H]),418
C-H,CCC([CH]CBr)OC(C)=O + hydrogen atom ([H]),406
C-H,CCC(C[CH]Br)OC(C)=O + hydrogen atom ([H]),413
C-H,[CH2]C(=O)OC(CC)CCBr + hydrogen atom ([H]),413